# Computed heats of reaction (gas phase, 298.15 K, ±2 kJ/mol)

{"reaction": "COC(O)C(O)CO + ClCl (chlorine) ⇌ COC(O)C(O)(Cl)CO + Cl (hydrogen chloride)", "type": "chlorination of a saturated carbon", "delta_h_kj_per_mol": -131, "gibbs_energy_of_reaction_kj_per_mol": -130}
{"reaction": "COC(O)C(O)CO ⇌ COC(O)C=CO + O (water)", "type": "loss of water", "delta_h_kj_per_mol": 37, "gibbs_energy_of_reaction_kj_per_mol": -13}
{"reaction": "COC(O)C(O)CO + C (methane) ⇌ CCO (ethanol) + COC(O)CO", "type": "exchange of groups with methane", "delta_h_kj_per_mol": 37, "gibbs_energy_of_reaction_kj_per_mol": 24}
{"reaction": "COC(O)C(O)CO + ClCl (chlorine) ⇌ OCC(O)C(O)OCCl + Cl (hydrogen chloride)", "type": "chlorination of a saturated carbon", "delta_h_kj_per_mol": -117, "gibbs_energy_of_reaction_kj_per_mol": -117}